Distorted molecules: computed positions (Å), relaxed positions (Å), forces (eV/Å, ±0.009) and work on the way back, half of force times distance (eV); atoms in the order of the SMILES, hydrogens last

C=C(C)/C=C\OCCO

atom x y z x0 y0 z0 Fx Fy Fz work
C1 -0.342 1.872 -2.837 -0.197 2.010 -2.902 19.656 -2.176 -4.520 1.422
C2 -0.139 1.160 -1.877 -0.051 1.219 -1.826 4.293 -4.702 8.122 0.257
C3 1.319 0.646 -1.522 1.292 0.649 -1.466 -0.973 7.236 2.710 0.100
C4 -1.204 0.957 -0.922 -1.223 0.913 -1.012 -1.845 -1.071 1.043 -0.006
C5 -1.222 0.179 0.261 -1.315 0.157 0.091 -1.901 1.511 -3.048 0.331
O6 -0.240 -0.468 0.878 -0.266 -0.467 0.690 0.929 -0.471 -1.257 0.106
C7 -0.605 -1.561 1.771 -0.638 -1.423 1.678 -0.922 8.740 1.871 0.531
C8 0.638 -1.757 2.523 0.626 -1.811 2.401 3.320 1.590 -6.375 0.326
O9 1.195 -0.563 3.045 1.204 -0.707 3.065 -5.585 -16.863 13.450 1.324
H10 0.683 2.290 -3.495 0.644 2.257 -3.533 -3.141 -1.448 1.600 0.055
H11 -1.035 2.250 -3.046 -1.162 2.419 -3.168 -18.020 9.547 -5.447 2.283
H12 1.126 -0.305 -1.448 1.262 -0.439 -1.450 0.284 -5.539 0.661 0.390
H13 1.543 1.154 -0.300 1.599 0.971 -0.473 -0.393 -1.739 -3.801 0.477
H14 2.086 0.995 -2.240 2.042 0.971 -2.186 -0.606 -0.435 0.525 0.033
H15 -2.169 1.507 -1.388 -2.156 1.357 -1.331 1.754 -1.722 2.014 0.198
H16 -2.207 -0.046 0.652 -2.272 0.021 0.583 -0.175 0.389 0.362 0.006
H17 -1.103 -2.292 1.329 -1.095 -2.295 1.202 -1.392 -3.687 -2.148 0.136
H18 -1.461 -0.944 2.392 -1.348 -0.975 2.376 1.879 -1.936 -0.479 0.140
H19 1.487 -2.275 1.513 1.329 -2.253 1.688 -2.298 1.331 3.176 0.474
H20 0.251 -2.552 3.005 0.396 -2.554 3.161 0.782 -2.493 4.017 0.373
H21 1.392 0.030 2.591 1.328 -0.019 2.408 4.354 13.938 -12.476 0.661

Sum of the work: 9.616 eV. Energy above the relaxed shape: 9.230 eV

CC(=O)NC#CCC(N)=O

atom x y z x0 y0 z0 Fx Fy Fz work
C1 3.287 -0.435 -1.085 3.278 -0.450 -1.065 -1.234 -2.090 0.936 0.031
C2 1.864 -0.192 -0.574 1.877 -0.234 -0.565 0.303 -1.881 -0.528 0.039
O3 1.573 0.445 0.399 1.606 0.489 0.370 0.136 0.940 0.483 0.016
N4 0.883 -0.928 -1.237 0.893 -0.919 -1.251 0.292 0.201 -0.445 0.005
C5 -0.411 -0.755 -0.903 -0.401 -0.776 -0.880 -1.602 0.292 1.030 0.001
C6 -1.475 -0.495 -0.362 -1.477 -0.525 -0.403 2.246 -0.699 -1.607 0.041
C7 -2.680 -0.093 0.272 -2.698 -0.116 0.278 -1.664 -1.065 1.238 0.031
C8 -2.458 0.872 1.442 -2.464 0.864 1.432 -0.443 0.078 -0.338 0.003
N9 -1.189 1.220 1.684 -1.188 1.218 1.682 -0.046 -0.392 -0.384 0.001
O10 -3.407 1.299 2.068 -3.419 1.273 2.065 -0.231 -0.012 0.146 0.001
H11 3.631 0.478 -1.406 3.670 0.503 -1.412 1.104 2.049 -0.800 0.050
H12 3.345 -1.180 -1.896 3.335 -1.177 -1.871 -0.169 0.417 0.324 0.006
H13 3.900 -0.795 -0.247 3.893 -0.783 -0.233 -0.251 0.253 -0.259 0.001
H14 1.109 -1.492 -2.039 1.137 -1.509 -2.026 0.101 0.142 0.073 0.001
H15 -3.418 0.330 -0.401 -3.388 0.375 -0.407 0.115 0.381 -0.170 0.011
H16 -3.235 -0.986 0.698 -3.221 -0.972 0.701 0.730 0.887 -0.264 0.011
H17 -1.053 1.854 2.434 -1.032 1.861 2.436 0.341 0.347 0.393 0.005
H18 -0.433 0.849 1.132 -0.401 0.879 1.149 0.274 0.152 0.172 0.008

Sum of the work: 0.260 eV. Energy above the relaxed shape: 0.260 eV

C=C(C)CC(=O)O/N=C\N

atom x y z x0 y0 z0 Fx Fy Fz work
C1 -1.160 -0.340 -2.911 -1.172 -0.292 -2.867 2.016 1.395 2.390 0.074
C2 -0.203 0.257 -2.122 -0.246 0.241 -2.070 -3.149 -4.312 1.663 0.145
C3 0.611 1.358 -2.445 0.610 1.398 -2.487 1.061 3.503 -2.506 0.122
C4 0.039 -0.369 -0.731 0.011 -0.329 -0.705 -0.310 -0.296 1.377 0.016
C5 -0.393 0.617 0.417 -0.390 0.618 0.399 -1.365 1.562 -2.264 0.019
O6 -0.981 1.693 0.220 -0.908 1.687 0.251 1.589 -2.572 0.723 0.077
O7 -0.194 0.222 1.680 -0.149 0.220 1.684 0.284 -0.237 1.048 0.009
N8 0.437 -1.068 1.826 0.455 -1.072 1.794 0.160 -0.367 0.277 -0.002
C9 0.583 -1.333 3.087 0.593 -1.320 3.046 -0.107 0.217 0.034 0.000
N10 0.238 -0.478 4.124 0.284 -0.504 4.082 1.412 -1.276 -3.410 0.121
H11 -1.815 -1.108 -2.561 -1.775 -1.131 -2.547 0.016 -0.434 0.135 0.006
H12 -1.342 0.121 -3.818 -1.354 0.104 -3.856 -0.520 0.560 -1.879 0.034
H13 1.655 1.060 -2.519 1.666 1.121 -2.461 0.228 0.153 0.229 0.013
H14 0.510 2.267 -1.804 0.472 2.237 -1.806 0.105 -1.042 -0.020 0.014
H15 0.335 1.756 -3.469 0.364 1.724 -3.495 0.345 -0.491 0.897 0.001
H16 -0.583 -1.331 -0.492 -0.527 -1.265 -0.554 1.231 1.636 -0.793 0.113
H17 1.129 -0.611 -0.521 1.067 -0.572 -0.570 -1.277 0.123 -0.462 0.053
H18 1.055 -2.359 3.316 1.040 -2.276 3.278 -0.873 1.980 -0.286 0.094
H19 -0.255 0.347 3.945 -0.265 0.313 3.884 -0.681 0.968 -0.362 -0.002
H20 0.228 -0.878 4.976 0.223 -0.900 4.999 -0.166 -1.073 3.207 0.049

Sum of the work: 0.957 eV. Energy above the relaxed shape: 0.968 eV

N=C(CC(F)F)OCN

atom x y z x0 y0 z0 Fx Fy Fz work
N1 -0.963 -1.807 0.245 -0.950 -1.710 0.359 -3.644 0.792 1.205 0.083
C2 -0.586 -0.597 0.373 -0.565 -0.503 0.404 -6.010 -0.607 1.516 -0.068
C3 -1.347 0.750 0.820 -1.365 0.710 0.794 -2.068 -2.994 0.380 0.074
C4 -1.339 1.763 -0.234 -1.381 1.751 -0.296 -3.213 1.096 -2.289 0.132
F5 -2.090 1.177 -1.531 -2.013 1.262 -1.394 2.002 1.834 3.699 0.408
F6 -2.067 2.963 0.214 -2.090 2.832 0.125 1.751 -3.049 -1.423 0.243
O7 0.591 -0.333 0.290 0.694 -0.152 0.095 8.774 4.664 -2.372 1.105
C8 1.538 -1.167 -0.340 1.575 -1.247 -0.293 -0.767 -8.752 1.122 0.362
N9 2.835 -0.871 -0.644 2.857 -0.753 -0.632 2.084 3.348 3.758 0.243
H10 -1.969 -1.715 0.600 -1.929 -1.775 0.612 1.278 -0.984 -1.135 0.048
H11 -0.880 1.194 1.698 -0.918 1.163 1.679 0.152 -0.212 0.018 0.000
H12 -2.417 0.438 1.082 -2.393 0.433 1.018 1.393 0.748 -0.353 0.026
H13 -0.353 2.030 -0.576 -0.391 2.087 -0.597 -0.101 0.422 -0.426 0.018
H14 1.769 -1.974 0.560 1.634 -1.934 0.546 -1.432 1.137 -2.282 0.135
H15 1.262 -1.811 -1.357 1.119 -1.756 -1.138 -0.918 1.911 2.824 0.427
H16 3.238 -0.475 0.353 3.292 -0.273 0.141 -0.470 -0.568 -3.783 0.331
H17 2.767 -0.209 -1.384 2.823 -0.131 -1.425 1.188 1.214 -0.462 0.090

Sum of the work: 3.659 eV. Energy above the relaxed shape: 3.966 eV

COC(=O)/C=C\[C@H](O)S

atom x y z x0 y0 z0 Fx Fy Fz work
C1 -1.084 1.717 -2.346 -1.094 1.713 -2.350 -0.476 -1.141 -0.470 0.006
O2 0.103 1.336 -1.703 0.109 1.334 -1.671 0.758 -0.828 1.646 0.029
C3 -0.056 0.494 -0.648 -0.064 0.483 -0.656 -2.231 -0.600 -0.545 0.014
O4 -1.178 0.061 -0.311 -1.163 0.078 -0.327 1.874 1.107 -0.694 0.029
C5 1.210 0.147 -0.028 1.221 0.174 -0.012 0.430 1.984 -1.683 0.016
C6 1.396 -0.713 0.936 1.426 -0.711 0.975 2.116 -1.361 2.332 0.076
C7 0.480 -1.655 1.649 0.473 -1.666 1.638 -0.663 0.221 -0.364 0.003
O8 -0.499 -2.222 0.856 -0.485 -2.251 0.829 -0.084 -0.628 -0.008 0.009
S9 -0.165 -0.800 3.148 -0.183 -0.829 3.140 0.317 -0.438 0.327 0.002
H10 -0.766 2.363 -3.120 -0.779 2.374 -3.147 0.136 0.581 -0.841 0.014
H11 -1.735 2.229 -1.680 -1.767 2.222 -1.666 -0.586 0.313 0.560 0.012
H12 -1.576 0.818 -2.749 -1.591 0.833 -2.751 0.016 0.482 0.106 0.003
H13 2.053 0.749 -0.404 2.056 0.764 -0.362 -0.439 -0.462 0.297 0.002
H14 2.441 -0.763 1.358 2.428 -0.749 1.385 -1.170 0.091 -0.567 0.001
H15 1.055 -2.481 2.058 1.057 -2.482 2.061 0.101 0.030 0.034 0.000
H16 -0.995 -1.532 0.391 -0.994 -1.534 0.421 0.113 0.225 0.177 0.002
H17 -0.684 0.220 2.494 -0.651 0.244 2.489 -0.210 0.426 -0.305 0.002

Sum of the work: 0.221 eV. Energy above the relaxed shape: 0.224 eV

C=CO[C@H](/C=C/COC)OC(F)(F)F

atom x y z x0 y0 z0 Fx Fy Fz work
C1 0.339 -0.371 -3.609 0.385 -0.398 -3.582 1.982 5.267 1.282 -0.008
C2 -0.211 -0.026 -2.467 -0.169 -0.037 -2.430 -1.408 -2.261 0.099 -0.015
O3 0.164 1.093 -1.939 0.192 1.136 -1.817 -0.750 3.492 3.913 0.303
C4 -0.518 1.420 -0.621 -0.394 1.384 -0.577 4.651 -2.137 0.353 0.335
C5 -0.026 0.391 0.489 -0.020 0.414 0.500 -2.860 0.649 0.774 0.003
C6 0.962 -0.452 0.386 1.025 -0.402 0.408 0.412 -1.468 4.148 0.022
C7 1.531 -1.440 1.573 1.443 -1.343 1.487 -6.304 3.752 -4.014 0.632
O8 0.471 -1.321 2.592 0.579 -1.243 2.588 0.974 5.851 -7.776 0.296
C9 0.872 -2.040 3.484 0.945 -2.135 3.615 4.968 -9.429 9.176 1.230
O10 -1.855 1.288 -0.708 -1.829 1.349 -0.666 -2.003 0.953 -0.524 -0.008
C11 -2.530 2.417 -1.113 -2.424 2.489 -1.060 14.856 4.291 1.887 0.992
F12 -2.130 3.503 -0.267 -2.205 3.490 -0.199 -0.905 -1.266 1.136 0.081
F13 -2.108 2.983 -2.210 -2.011 2.910 -2.253 1.210 -0.742 -3.073 0.152
F14 -3.643 2.303 -1.153 -3.725 2.270 -1.118 -14.860 -2.476 0.436 0.658
H15 1.133 0.195 -4.100 1.131 0.215 -4.064 -0.489 -0.028 0.300 0.006
H16 0.146 -1.248 -3.887 0.071 -1.315 -4.051 -1.550 -6.888 -2.850 0.523
H17 -0.973 -0.653 -1.897 -0.927 -0.618 -1.927 1.114 0.811 -0.992 0.055
H18 -0.054 2.389 -0.357 -0.087 2.396 -0.317 -1.085 -0.225 -0.434 0.008
H19 -0.645 0.239 1.445 -0.626 0.440 1.395 0.620 0.875 -1.656 0.135
H20 1.634 -0.439 -0.340 1.629 -0.415 -0.491 2.520 0.114 -3.682 0.273
H21 2.501 -1.097 1.632 2.474 -1.117 1.789 1.999 0.635 1.894 0.115
H22 1.471 -2.338 1.041 1.445 -2.369 1.094 0.017 -2.026 0.147 0.035
H23 0.883 -3.174 3.147 0.896 -3.173 3.272 0.008 1.369 0.743 0.047
H24 2.036 -1.990 3.989 1.958 -1.931 3.974 -2.439 0.673 -1.610 0.127
H25 0.291 -2.029 4.390 0.243 -1.995 4.430 -0.677 0.215 0.320 0.026

Sum of the work: 6.023 eV. Energy above the relaxed shape: 5.721 eV